Geometry, computed (gas phase, Å, at the energy minimum):

N#CCc1ccc(Cl)s1, C6H4ClNS:

13
N#CCc1ccc(Cl)s1 C6H4ClNS
S -1.0051 1.0337 0.8020
Cl -3.4624 -0.3587 1.7213
C -0.2469 -1.0404 -0.4915
C 0.1389 0.2376 -0.2114
C 1.3762 0.9348 -0.6955
H 1.9070 0.2698 -1.3757
C -2.0013 -0.3671 0.8361
C -1.4860 -1.3978 0.1111
H 0.3366 -1.7079 -1.1079
H -1.9683 -2.3572 0.0185
C 2.2861 1.3071 0.3926
H 1.1289 1.8387 -1.2532
N 2.9962 1.6075 1.2535

Rotational constants (GHz): 3.092, 0.635, 0.564

COc1ccc(-c2cc(P(C)C)n[nH]2)cc1, C12H15N2OP:

31
COc1ccc(-c2cc(P(C)C)n[nH]2)cc1 C12H15N2OP
H 3.5322 0.3590 5.1069
H 1.9953 -2.0287 5.5195
H 2.4177 -2.4080 3.8307
C 0.1380 0.2462 1.5018
P 1.4151 -0.1826 4.0648
H -0.6498 0.8877 1.8554
N 1.4926 -0.9111 0.2514
C 1.6719 -1.9537 4.4813
H 3.7909 -0.2810 3.4649
C 0.3745 -0.1448 0.1973
H -3.4662 0.8088 -2.1710
H 1.4114 0.0388 -2.3139
H -4.2471 0.3202 -4.2684
C -1.7177 0.6747 -3.4286
N 1.9929 -1.0505 1.4894
H 1.9222 -1.4089 -0.5070
H -3.9528 1.3768 -5.6661
C -0.3331 0.1339 -1.0504
H 3.2323 1.3877 3.7041
H 0.7307 -2.4912 4.3776
C -3.6869 1.1828 -4.6328
C 1.1705 -0.3383 2.2668
O -2.2955 0.9262 -4.6307
C 0.3392 0.1813 -2.2783
C -0.3412 0.4422 -3.4532
H 0.1745 0.4854 -4.4015
C 3.1683 0.3678 4.0796
H -2.2453 0.3180 -0.1066
H -3.9273 2.0560 -4.0244
C -2.4017 0.6396 -2.2163
C -1.7055 0.3658 -1.0423

Rotational constants (GHz): 1.886, 0.162, 0.156

NC[C@H](CS)C1CC1, C6H13NS:

21
NC[C@H](CS)C1CC1 C6H13NS
S -2.0563 1.6088 1.0172
H -0.3473 0.5212 2.2085
H -2.9711 0.9083 0.3375
C -0.0880 -0.2518 0.2179
H 2.7085 0.9772 -1.4816
C 0.9485 0.7847 -0.1293
H 2.4120 -0.7085 -0.8631
H 2.3297 0.1507 1.4829
C 2.2550 0.3521 -0.7280
N -1.9503 -1.5842 -0.6923
H -1.3554 0.2656 -1.4236
C 2.2058 0.8698 0.6854
H 2.6242 1.8443 0.8837
H -2.4999 -1.7930 -1.5147
H -1.6027 -0.6202 1.7241
H -0.1876 -1.0006 -1.7795
C -0.9748 0.1960 1.3792
H 0.5430 1.7237 -0.4835
H -1.5499 -2.4628 -0.3875
H 0.4440 -1.1476 0.5676
C -0.8873 -0.6339 -1.0209

Rotational constants (GHz): 2.055, 1.215, 0.871

C=CCN(C(=O)O)S(C)(=O)=O, C5H9NO4S:

20
C=CCN(C(=O)O)S(C)(=O)=O C5H9NO4S
H -0.8609 0.7233 2.0510
H -0.9946 0.9286 -2.6177
O 1.2474 -1.6364 -1.0577
C 0.6282 -0.6690 2.5800
O 0.4099 -0.0841 -2.7972
H 1.1073 -1.6150 2.3620
S 0.6699 -0.3895 -1.4184
H -1.9866 -1.1594 0.7810
C -0.3787 -0.2215 1.8314
O -2.5902 0.9825 -0.0694
H 1.1768 1.8551 -0.9710
O -1.6604 1.3577 -2.0483
C 1.6696 0.9063 -0.7736
N -0.7727 -0.2667 -0.6189
C -0.9198 -0.9885 0.6655
C -1.7431 0.7349 -0.8801
H 1.8013 0.7414 0.2917
H -0.4127 -1.9420 0.5572
H 0.9895 -0.1108 3.4316
H 2.6199 0.8529 -1.2991

Rotational constants (GHz): 1.179, 1.039, 0.668

CC(=O)Nc1ncn(C(=O)[C@H]2CCOC2)n1, C9H12N4O3:

28
CC(=O)Nc1ncn(C(=O)[C@H]2CCOC2)n1 C9H12N4O3
C -1.4359 -0.2835 1.1540
H -3.5357 -0.9628 -0.5580
C -1.0856 0.0276 -2.2704
N -2.3740 -0.4468 -2.2749
C 1.0809 -0.6734 3.6065
H 1.8937 0.2540 -2.0464
C 1.6831 1.1426 -2.6383
N -0.5364 0.1696 -1.0833
C 0.7656 0.8108 -3.7771
C 0.9839 -0.9270 1.3773
H 2.5973 1.5449 -3.0599
N -0.4909 0.3043 -3.4765
O -2.3774 -0.6637 1.7988
H -1.0658 0.1139 -4.2822
H 0.1722 1.0788 1.1818
C -0.0729 0.2486 3.2108
H 1.9200 -0.4288 1.1054
H 0.0746 1.2703 3.5518
H 0.7117 -1.6212 0.5871
C -0.0939 0.1487 1.6786
H 0.9283 -1.1889 4.5497
H 1.2179 1.8641 -1.9701
H 2.0286 -0.1249 3.6453
C -2.6242 -0.6041 -1.0014
O 1.1338 -1.6496 2.5779
N -1.5511 -0.2450 -0.2576
O 1.0645 0.9646 -4.9408
H -1.0124 -0.1232 3.6121

Rotational constants (GHz): 0.973, 0.302, 0.244

C#C[C@H](C=C)N/C=C/c1cccs1, C11H11NS:

24
C#C[C@H](C=C)N/C=C/c1cccs1 C11H11NS
C 2.0787 -0.0677 -1.4577
H -3.7163 1.2685 4.0431
H 3.8649 -2.4703 -3.3344
H 2.8569 1.6635 -2.4763
H -1.3232 -1.2942 1.9387
N -0.3615 0.4313 1.3754
C -2.1631 0.3501 2.9732
C -3.3043 -0.2810 -0.3487
H 0.4248 -1.2251 0.3908
H -0.5107 1.4222 1.2434
C 2.8478 0.5874 -2.3869
H -1.4639 0.3701 3.7998
S 2.3068 -1.7756 -1.5892
H 1.1533 1.6224 -0.4969
H 4.2754 0.0404 -3.9893
H -3.9546 -0.2863 -1.1880
C -1.6033 -0.2602 1.7162
C 3.4190 -1.5998 -2.8851
H -4.0915 0.8326 2.2820
C 0.4229 -0.1406 0.3802
C 1.1818 0.5384 -0.4934
C -2.5632 -0.2829 0.6021
C 3.6136 -0.2886 -3.2035
C -3.3901 0.8455 3.1045

Rotational constants (GHz): 2.038, 0.265, 0.259